Proton affinities (computed, isolated molecules, 298.15 K, from a machine-learned potential, ±2 kJ/mol)

C=CCOC(=O)OCc1ccc(C)cc1:

| ion formed | atom | proton affinity (kJ/mol) |
| --- | --- | --- |
| C=CCOC(=[OH+])OCc1ccc(C)cc1 | O | 865.2 |
| C=CCOC(=O)[OH+]Cc1ccc(C)cc1 | O | 790.5 |
| C=CC[OH+]C(=O)OCc1ccc(C)cc1 | O | 782.2 |

CC#CCOC(=O)OCC:

| ion formed | atom | proton affinity (kJ/mol) |
| --- | --- | --- |
| CC#CCOC(=[OH+])OCC | O | 853.8 |
| CC#CC[OH+]C(=O)OCC | O | 769.1 |
| CC#CCOC(=O)[OH+]CC | O | 763.9 |

CC#CCOC(=O)OCC=O:

| ion formed | atom | proton affinity (kJ/mol) |
| --- | --- | --- |
| CC#CCOC(=[OH+])OCC=O | O | 839.8 |
| CC#CCOC(=O)[OH+]CC=O | O | 760.7 |
| CC#CC[OH+]C(=O)OCC=O | O | 759.9 |